Conformers of C[S@](=O)c1nccc(N)n1, calculated (isolated molecules, atoms numbered as in the SMILES, hydrogens last, from a machine-learned potential, ±0.4 kJ/mol)

conformer: shape | energy above the lowest (kJ/mol)
- 1: C1-S2-C4-N5 -67°; C7-C8-N9-H16 -169° | 0.0
- 2: C1-S2-C4-N5 114°; C7-C8-N9-H16 167° | 3.7
- 3: C1-S2-C4-N5 116°; C7-C8-N9-H16 -19° | 4.4